**Computed conformers (isolated molecules, atoms numbered as in the SMILES, hydrogens last, machine-learned potential, ±0.1 kcal/mol)**

N#CC1CCN(N)CC1:

conformer: shape | ΔE (kcal/mol)
1: C5-N6-N7-H15 76°; C2 on C3 equatorial; N7 on N6 equatorial | 0.00
2: C5-N6-N7-H15 176°; C2 on C3 equatorial; N7 on N6 equatorial | 2.17
3: C5-N6-N7-H15 -84°; C2 on C3 equatorial; N7 on N6 axial | 2.66
4: C5-N6-N7-H15 -33°; C2 on C3 axial; N7 on N6 axial | 2.75
5: C5-N6-N7-H15 66°; C2 on C3 axial; N7 on N6 axial | 4.05

Cc1ccc(C[C@H](C=O)[Si](C)(C)C)cc1:

1: C4-C5-C6-C7 -83°; C5-C6-C7-C8 -72°; C6-C7-C8-O9 -26°; C6-C7-Si10-C11 -66° | 0.00
2: C4-C5-C6-C7 94°; C5-C6-C7-C8 -72°; C6-C7-C8-O9 -26°; C6-C7-Si10-C11 174° | 0.01
3: C4-C5-C6-C7 -116°; C5-C6-C7-C8 -175°; C6-C7-C8-O9 -22°; C6-C7-Si10-C11 45° | 0.01
4: C4-C5-C6-C7 62°; C5-C6-C7-C8 -177°; C6-C7-C8-O9 -23°; C6-C7-Si10-C11 47° | 0.03
5: C4-C5-C6-C7 -72°; C5-C6-C7-C8 88°; C6-C7-C8-O9 -13°; C6-C7-Si10-C11 -55° | 1.06

C#CC[C@](C)(Cl)[C@]1(/C=N/O)CNN(C(F)F)[C@H]1C:

1: C2-C3-C4-C5 -62°; C3-C4-C7-C8 47°; C4-C7-C8-N9 -130°; C8-N9-O10-H26 -179°; N12-N13-C14-F15 63° | 0.00
2: C2-C3-C4-C5 156°; C3-C4-C7-C8 170°; C4-C7-C8-N9 -139°; C8-N9-O10-H26 -178°; N12-N13-C14-F15 -71° | 1.03
3: C2-C3-C4-C5 53°; C3-C4-C7-C8 -69°; C4-C7-C8-N9 -114°; C8-N9-O10-H26 178°; N12-N13-C14-F15 170° | 1.51
4: C2-C3-C4-C5 44°; C3-C4-C7-C8 168°; C4-C7-C8-N9 -138°; C8-N9-O10-H26 -178°; N12-N13-C14-F15 62° | 2.32
5: C2-C3-C4-C5 50°; C3-C4-C7-C8 51°; C4-C7-C8-N9 14°; C8-N9-O10-H26 -179°; N12-N13-C14-F15 -69° | 3.58

C#CC[C@](C)(Cl)[C@]1(/C=N\O)CNN(C(F)F)[C@H]1C:

1: C2-C3-C4-C5 -63°; C3-C4-C7-C8 51°; C4-C7-C8-N9 -155°; C8-N9-O10-H26 179°; N12-N13-C14-F15 -53°; hydrogen bond N12-H···O10 2.12 Å | 0.00
2: C2-C3-C4-C5 -61°; C3-C4-C7-C8 166°; C4-C7-C8-N9 -124°; C8-N9-O10-H26 178°; N12-N13-C14-F15 176°; hydrogen bond N12-H···O10 2.15 Å | 1.24
3: C2-C3-C4-C5 51°; C3-C4-C7-C8 177°; C4-C7-C8-N9 -164°; C8-N9-O10-H26 180°; N12-N13-C14-F15 65°; hydrogen bond N12-H···O10 2.23 Å | 1.74
4: C2-C3-C4-C5 -59°; C3-C4-C7-C8 -74°; C4-C7-C8-N9 -173°; C8-N9-O10-H26 180°; N12-N13-C14-F15 -70° | 2.07
5: C2-C3-C4-C5 -62°; C3-C4-C7-C8 -68°; C4-C7-C8-N9 -90°; C8-N9-O10-H26 -179°; N12-N13-C14-F15 -53° | 2.23

C#CC[C@](C)(Cl)[C@@]1(/C=N/O)CNN(C(F)F)[C@H]1C:

1: C2-C3-C4-C5 52°; C3-C4-C7-C8 52°; C4-C7-C8-N9 -119°; C8-N9-O10-H26 178°; N12-N13-C14-F15 -67° | 0.00
2: C2-C3-C4-C5 -43°; C3-C4-C7-C8 175°; C4-C7-C8-N9 -123°; C8-N9-O10-H26 -180°; N12-N13-C14-F15 -67° | 1.00
3: C2-C3-C4-C5 51°; C3-C4-C7-C8 51°; C4-C7-C8-N9 -120°; C8-N9-O10-H26 179°; N12-N13-C14-F15 65° | 1.23
4: C2-C3-C4-C5 57°; C3-C4-C7-C8 -55°; C4-C7-C8-N9 104°; C8-N9-O10-H26 -179°; N12-N13-C14-F15 176° | 2.23
5: C2-C3-C4-C5 -43°; C3-C4-C7-C8 172°; C4-C7-C8-N9 -135°; C8-N9-O10-H26 -179°; N12-N13-C14-F15 -172° | 2.46

CC(=O)CBC[S@](C)=O:

1: C1-C2-C4-B5 -76°; C2-C4-B5-C6 -162°; C4-B5-C6-S7 -117°; B5-C6-S7-C8 157° | 0.00
2: C1-C2-C4-B5 -96°; C2-C4-B5-C6 -103°; C4-B5-C6-S7 -166°; B5-C6-S7-C8 176° | 1.13
3: C1-C2-C4-B5 96°; C2-C4-B5-C6 -170°; C4-B5-C6-S7 152°; B5-C6-S7-C8 -63° | 2.19